## Conformers (computed, isolated molecules, atoms numbered as in the SMILES, hydrogens last, machine-learned potential, ±0.004 eV)

### C[C@@](CCB(O)O)(c1cncc(O)c1)[C@H](B(O)O)C(F)F

conformer: shape | energy above the lowest (eV)
1: C1-C2-C3-C4 63°; C2-C3-C4-B5 177°; C3-C4-B5-O6 -175°; C4-B5-O6-H29 1°; C4-B5-O7-H30 180° | 0.000
2: C1-C2-C3-C4 71°; C2-C3-C4-B5 82°; C3-C4-B5-O6 -133°; C4-B5-O6-H29 -179°; C4-B5-O7-H30 -177° | 0.093
3: C1-C2-C3-C4 60°; C2-C3-C4-B5 163°; C3-C4-B5-O6 -29°; C4-B5-O6-H29 -177°; C4-B5-O7-H30 176° | 0.114
4: C1-C2-C3-C4 62°; C2-C3-C4-B5 -81°; C3-C4-B5-O6 140°; C4-B5-O6-H29 176°; C4-B5-O7-H30 -179° | 0.257
5: C1-C2-C3-C4 167°; C2-C3-C4-B5 164°; C3-C4-B5-O6 111°; C4-B5-O6-H29 2°; C4-B5-O7-H30 -2° | 0.278

### C[C@@](CCBr)(CNN)NCc1nnon1

1: C1-C2-C3-C4 -37°; C2-C3-C4-Br5 -68°; C1-C2-C6-N7 -179°; C2-C6-N7-N8 -174°; C6-N7-N8-H26 87° | 0.000
2: C1-C2-C3-C4 -43°; C2-C3-C4-Br5 -66°; C1-C2-C6-N7 61°; C2-C6-N7-N8 173°; C6-N7-N8-H26 154° | 0.005
3: C1-C2-C3-C4 -178°; C2-C3-C4-Br5 -89°; C1-C2-C6-N7 -62°; C2-C6-N7-N8 176°; C6-N7-N8-H26 -161° | 0.053
4: C1-C2-C3-C4 59°; C2-C3-C4-Br5 -180°; C1-C2-C6-N7 177°; C2-C6-N7-N8 94°; C6-N7-N8-H26 -153° | 0.057
5: C1-C2-C3-C4 177°; C2-C3-C4-Br5 179°; C1-C2-C6-N7 -65°; C2-C6-N7-N8 170°; C6-N7-N8-H26 85° | 0.117

### C[C@@H](CCC(=O)[C@@H]1CCCCS1)c1cccc(C=O)c1N(C)C

1: C1-C2-C3-C4 -179°; C2-C3-C4-C5 52°; C3-C4-C5-O6 -131°; C4-C5-C7-C8 -152°; C1-C2-C13-C14 -69°; C5 on C7 axial | 0.000
2: C1-C2-C3-C4 -177°; C2-C3-C4-C5 71°; C3-C4-C5-O6 11°; C4-C5-C7-C8 -151°; C1-C2-C13-C14 116°; C5 on C7 axial | 0.028
3: C1-C2-C3-C4 -64°; C2-C3-C4-C5 -170°; C3-C4-C5-O6 56°; C4-C5-C7-C8 65°; C1-C2-C13-C14 -27°; C5 on C7 equatorial | 0.163
4: C1-C2-C3-C4 -71°; C2-C3-C4-C5 -175°; C3-C4-C5-O6 10°; C4-C5-C7-C8 -153°; C1-C2-C13-C14 -92° | 0.249
5: C1-C2-C3-C4 -69°; C2-C3-C4-C5 179°; C3-C4-C5-O6 -13°; C4-C5-C7-C8 -168°; C1-C2-C13-C14 -67° | 0.288

### C[C@@H](CCC(=O)[C@H]1CCCCS1)c1cccc(C=O)c1N(C)C

1: C1-C2-C3-C4 173°; C2-C3-C4-C5 56°; C3-C4-C5-O6 23°; C4-C5-C7-C8 -58°; C1-C2-C13-C14 -84°; C5 on C7 equatorial | 0.000
2: C1-C2-C3-C4 61°; C2-C3-C4-C5 135°; C3-C4-C5-O6 95°; C4-C5-C7-C8 154°; C1-C2-C13-C14 -26°; C5 on C7 equatorial | 0.022
3: C1-C2-C3-C4 174°; C2-C3-C4-C5 63°; C3-C4-C5-O6 8°; C4-C5-C7-C8 96°; C1-C2-C13-C14 116°; C5 on C7 axial | 0.033
4: C1-C2-C3-C4 -178°; C2-C3-C4-C5 -175°; C3-C4-C5-O6 85°; C4-C5-C7-C8 169°; C1-C2-C13-C14 115°; C5 on C7 equatorial | 0.086
5: C1-C2-C3-C4 64°; C2-C3-C4-C5 -86°; C3-C4-C5-O6 -17°; C4-C5-C7-C8 -80°; C1-C2-C13-C14 -28°; C5 on C7 equatorial | 0.093

### C[C@@H](CCC(=O)[C@@H]1CCCNCC1)C(=O)c1ncncc1C(N)=O

1: C1-C2-C3-C4 -172°; C2-C3-C4-C5 68°; C3-C4-C5-O6 15°; C4-C5-C7-C8 -151°; C1-C2-C14-O15 -100°; hydrogen bond N23-H···O15 1.92 Å | 0.000
2: C1-C2-C3-C4 62°; C2-C3-C4-C5 -180°; C3-C4-C5-O6 123°; C4-C5-C7-C8 -52°; C1-C2-C14-O15 -7°; hydrogen bond N23-H···O15 1.87 Å | 0.124
3: C1-C2-C3-C4 -177°; C2-C3-C4-C5 66°; C3-C4-C5-O6 22°; C4-C5-C7-C8 -76°; C1-C2-C14-O15 -65° | 0.132
4: C1-C2-C3-C4 -179°; C2-C3-C4-C5 66°; C3-C4-C5-O6 7°; C4-C5-C7-C8 -91°; C1-C2-C14-O15 88°; hydrogen bond N23-H···O15 1.94 Å | 0.133
5: C1-C2-C3-C4 -173°; C2-C3-C4-C5 178°; C3-C4-C5-O6 -15°; C4-C5-C7-C8 -173°; C1-C2-C14-O15 -109° | 0.188

### C[C@@H](CCC(=O)[C@H]1CCCNCC1)C(=O)c1ncncc1C(N)=O

1: C1-C2-C3-C4 -170°; C2-C3-C4-C5 -80°; C3-C4-C5-O6 -15°; C4-C5-C7-C8 61°; C1-C2-C14-O15 -28°; hydrogen bond N23-H···O6 1.99 Å | 0.000
2: C1-C2-C3-C4 -175°; C2-C3-C4-C5 68°; C3-C4-C5-O6 18°; C4-C5-C7-C8 89°; C1-C2-C14-O15 90°; hydrogen bond N23-H···O15 1.96 Å | 0.045
3: C1-C2-C3-C4 173°; C2-C3-C4-C5 60°; C3-C4-C5-O6 3°; C4-C5-C7-C8 148°; C1-C2-C14-O15 -85° | 0.064
4: C1-C2-C3-C4 53°; C2-C3-C4-C5 73°; C3-C4-C5-O6 15°; C4-C5-C7-C8 156°; C1-C2-C14-O15 -18°; hydrogen bond N23-H···O6 1.99 Å | 0.188